**Computed bond strengths (gas phase, 298.15 K, ±2 kJ/mol)**

**CC#CNC(CF)C(=O)O**

bond,radicals formed,bond dissociation enthalpy (kJ/mol)
C-N,CC#C[NH] + O=C(O)[CH]CF,260.8
C-C,CC#CN[CH]C(=O)O + [CH2]F,298.0
C-H,CC#CN[C](CF)C(=O)O + [H],331.0
C-C,CC#CN[CH]CF + O=[C]O,345.9
N-H,CC#C[N]C(CF)C(=O)O + [H],350.7
C-H,[CH2]C#CNC(CF)C(=O)O + [H],371.2
C-H,CC#CNC([CH]F)C(=O)O + [H],424.8
C-C,[CH3] + [C]#CNC(CF)C(=O)O,449.0
C-O,CC#CNC([C]=O)CF + [OH],456.7
O-H,CC#CNC(CF)C([O])=O + [H],464.9
C-F,[CH2]C(NC#CC)C(=O)O + [F],472.1
C-N,[C]#CC + [NH]C(CF)C(=O)O,484.3

**CC(C)(C)CNC(=O)C(N)C1CC1**

bond,radicals formed,bond dissociation enthalpy (kJ/mol)
C-N,CC(C)(C)CNC(=O)[CH]C1CC1 + [NH2],337.0
C-C,C[C](C)C + [CH2]NC(=O)C(N)C1CC1,340.5
C-H,CC(C)(C)CNC(=O)[C](N)C1CC1 + [H],343.3
C-C,CC(C)(C)CN[C]=O + N[CH]C1CC1,345.6
C-C,CC(C)(C)CNC(=O)[CH]N + [CH]1CC1,362.3
C-C,[CH3] + C[C](C)CNC(=O)C(N)C1CC1,372.9
C-H,CC(C)(C)[CH]NC(=O)C(N)C1CC1 + [H],404.4
C-N,CC(C)(C)C[NH] + NC([C]=O)C1CC1,416.0
C-N,[CH2]C(C)(C)C + [NH]C(=O)C(N)C1CC1,419.6
N-H,CC(C)(C)CNC(=O)C([NH])C1CC1 + [H],423.2
C-H,[CH2]C(C)(C)CNC(=O)C(N)C1CC1 + [H],428.3
C-H,CC(C)(C)CNC(=O)C(N)[C]1CC1 + [H],445.2
N-H,CC(C)(C)C[N]C(=O)C(N)C1CC1 + [H],455.5
C-H,CC(C)(C)CNC(=O)C(N)C1[CH]C1 + [H],456.0